Calculated conformers (isolated molecules, atoms numbered as in the SMILES, hydrogens last, machine-learned potential, ±0.4 kJ/mol)

C=C[C@]1(C(=C)CO)OCC[C@H]1S(C)(=O)=O

conformer	shape	ΔE (kJ/mol)
1	C1-C2-C3-C4 114°; C2-C3-C4-C5 -134°; C3-C4-C6-O7 48°; C4-C6-O7-H23 57°; C10-C11-S12-C13 -66°; hydrogen bond O7-H···O14 1.92 Å	0.00
2	C1-C2-C3-C4 -108°; C2-C3-C4-C5 -115°; C3-C4-C6-O7 148°; C4-C6-O7-H23 -67°; C10-C11-S12-C13 63°; hydrogen bond O7-H···O15 2.14 Å	1.63
3	C1-C2-C3-C4 -93°; C2-C3-C4-C5 -125°; C3-C4-C6-O7 49°; C4-C6-O7-H23 57°; C10-C11-S12-C13 -67°; hydrogen bond O7-H···O15 1.90 Å	7.11
4	C1-C2-C3-C4 113°; C2-C3-C4-C5 21°; C3-C4-C6-O7 -54°; C4-C6-O7-H23 -53°; C10-C11-S12-C13 -173°; hydrogen bond O7-H···O15 1.87 Å	11.71
5	C1-C2-C3-C4 119°; C2-C3-C4-C5 -137°; C3-C4-C6-O7 148°; C4-C6-O7-H23 -68°; C10-C11-S12-C13 -62°; hydrogen bond O7-H···O14 2.20 Å	14.78

C=C[C@]1(C(=C)CO)OCC[C@@H]1S(C)(=O)=O

conformer	shape	ΔE (kJ/mol)
1	C1-C2-C3-C4 120°; C2-C3-C4-C5 -116°; C3-C4-C6-O7 68°; C4-C6-O7-H23 -95°; C10-C11-S12-C13 68°; hydrogen bond O7-H···O14 1.91 Å	0.00
2	C1-C2-C3-C4 110°; C2-C3-C4-C5 -105°; C3-C4-C6-O7 85°; C4-C6-O7-H23 61°; C10-C11-S12-C13 -64°	5.01
3	C1-C2-C3-C4 116°; C2-C3-C4-C5 93°; C3-C4-C6-O7 -74°; C4-C6-O7-H23 64°; C10-C11-S12-C13 67°; hydrogen bond O7-H···O8 2.04 Å	6.07
4	C1-C2-C3-C4 109°; C2-C3-C4-C5 -1°; C3-C4-C6-O7 -84°; C4-C6-O7-H23 175°; C10-C11-S12-C13 -175°	6.41
5	C1-C2-C3-C4 107°; C2-C3-C4-C5 98°; C3-C4-C6-O7 176°; C4-C6-O7-H23 73°; C10-C11-S12-C13 -65°	7.81

C/C=N\Cc1ccccc1

conformer	shape	ΔE (kJ/mol)
1	C2-N3-C4-C5 87°; N3-C4-C5-C6 -144°	0.00
2	C2-N3-C4-C5 -78°; N3-C4-C5-C6 -41°	0.49
3	C2-N3-C4-C5 180°; N3-C4-C5-C6 -1°	0.72
4	C2-N3-C4-C5 -180°; N3-C4-C5-C6 89°	4.64